Electron affinities of radicals (computed, gas phase, 298.15 K, machine-learned potential, ±2 kJ/mol)

{"radical": "[NH]Cc1ccnc(Cl)c1", "anion": "[NH-]Cc1ccnc(Cl)c1", "electron_affinity_kj_per_mol": 140.4}
{"radical": "[CH2]S(=O)(=O)C1=CCCC1Br", "anion": "[CH2-]S(=O)(=O)C1=CCCC1Br", "electron_affinity_kj_per_mol": 234.0}
{"radical": "COC[N]N(CCc1ccnnc1)COC(=O)c1nnc(NO)s1", "anion": "COC[N-]N(CCc1ccnnc1)COC(=O)c1nnc(NO)s1", "electron_affinity_kj_per_mol": 151.2}
{"radical": "COCNN(CCc1ccnnc1)COC(=O)c1nnc([N]O)s1", "anion": "COCNN(CCc1ccnnc1)COC(=O)c1nnc([N-]O)s1", "electron_affinity_kj_per_mol": 290.4}
{"radical": "COCNN(CCc1ccnnc1)COC(=O)c1nnc(N[O])s1", "anion": "COCNN(CCc1ccnnc1)COC(=O)c1nnc(N[O-])s1", "electron_affinity_kj_per_mol": 247.8}
{"radical": "CCOC(=O)C1[N]CC(NC)C(OC)N1", "anion": "CCOC(=O)C1[N-]CC(NC)C(OC)N1", "electron_affinity_kj_per_mol": 143.3}
{"radical": "CCOC(=O)C1NCC([N]C)C(OC)N1", "anion": "CCOC(=O)C1NCC([N-]C)C(OC)N1", "electron_affinity_kj_per_mol": 98.5}
{"radical": "CCOC(=O)C1[N]C(OC)C(NC)CN1", "anion": "CCOC(=O)C1[N-]C(OC)C(NC)CN1", "electron_affinity_kj_per_mol": 169.9}
{"radical": "[CH2]C(=O)c1cc(C(C)=O)on1", "anion": "[CH2-]C(=O)c1cc(C(C)=O)on1", "electron_affinity_kj_per_mol": 233.6}
{"radical": "[CH2]C(=O)c1cc(C(C)=O)no1", "anion": "[CH2-]C(=O)c1cc(C(C)=O)no1", "electron_affinity_kj_per_mol": 250.1}
{"radical": "[C]#CCNC(=S)NC(C)(C)C", "anion": "[C-]#CCNC(=S)NC(C)(C)C", "electron_affinity_kj_per_mol": 369.9}
{"radical": "C#CC[N]C(=S)NC(C)(C)C", "anion": "C#CC[N-]C(=S)NC(C)(C)C", "electron_affinity_kj_per_mol": 297.2}
{"radical": "C#CCNC(=S)[N]C(C)(C)C", "anion": "C#CCNC(=S)[N-]C(C)(C)C", "electron_affinity_kj_per_mol": 289.9}
{"radical": "[C]#CCC(O)C(O)CC(=C)C", "anion": "[C-]#CCC(O)C(O)CC(=C)C", "electron_affinity_kj_per_mol": 328.8}
{"radical": "C#CCC([O])C(O)CC(=C)C", "anion": "C#CCC([O-])C(O)CC(=C)C", "electron_affinity_kj_per_mol": 273.5}
{"radical": "C#CCC(O)C([O])CC(=C)C", "anion": "C#CCC(O)C([O-])CC(=C)C", "electron_affinity_kj_per_mol": 267.9}
{"radical": "[NH]C(=O)c1cccc(OCCl)c1", "anion": "[NH-]C(=O)c1cccc(OCCl)c1", "electron_affinity_kj_per_mol": 307.8}